**Tautomers (computed, isolated molecules, 298.15 K, ±0.4 kcal/mol)**

tautomer A,tautomer B,ΔH (A to B) (kcal/mol),ΔG (A to B) (kcal/mol)
C=C(O)C1CC1,CC(=O)C1CC1 (acetylcyclopropane),-15.4,-15.8
C=C(O)C1CC1,CC(O)=C1CC1,7.6,7.1
NCCNC(=O)C(N)S,NCCNC(O)C(N)=S,7.1,8.5
NCCNC(=O)C(N)S,NCCN=C(O)C(N)S,13.4,13.8
NCCNC(=O)C(N)S,NCCNC(O)=C(N)S,20.6,21.3
NCCNC(=O)C(N)S,N=C(S)C(O)NCCN,19.3,19.3
CC(=O)COCN,CC(O)=COCN,6.0,6.9
CC(=O)COCN,C=C(O)COCN,10.1,11.1